Calculated conformers (gas phase, atoms numbered as in the SMILES, hydrogens last, machine-learned potential, ±0.1 kcal/mol):

c1nc2c(nc1COCS[C@H]1CCCS1)CCC2:

conformer,shape,relative energy (kcal/mol)
1,N5-C6-C7-O8 -178°; C6-C7-O8-C9 179°; C7-O8-C9-S10 -71°; O8-C9-S10-C11 -64°; C9-S10-C11-C12 -174°,0.00
2,N5-C6-C7-O8 -53°; C6-C7-O8-C9 -83°; C7-O8-C9-S10 70°; O8-C9-S10-C11 58°; C9-S10-C11-C12 80°,0.10
3,N5-C6-C7-O8 -97°; C6-C7-O8-C9 75°; C7-O8-C9-S10 -171°; O8-C9-S10-C11 84°; C9-S10-C11-C12 -64°,0.50
4,N5-C6-C7-O8 -143°; C6-C7-O8-C9 62°; C7-O8-C9-S10 60°; O8-C9-S10-C11 -94°; C9-S10-C11-C12 -172°,0.62
5,N5-C6-C7-O8 -173°; C6-C7-O8-C9 175°; C7-O8-C9-S10 -175°; O8-C9-S10-C11 78°; C9-S10-C11-C12 -66°,1.88

c1nc2c(o1)C[C@H](CN[C@H]1CC[C@@H]3CCNCO[C@@H]31)C2:

conformer,shape,relative energy (kcal/mol)
1,C6-C7-C8-N9 179°; C7-C8-N9-C10 -56°; C8-N9-C10-C11 179°,0.00
2,C6-C7-C8-N9 -57°; C7-C8-N9-C10 -180°; C8-N9-C10-C11 168°,0.03
3,C6-C7-C8-N9 177°; C7-C8-N9-C10 -178°; C8-N9-C10-C11 173°,0.06
4,C6-C7-C8-N9 63°; C7-C8-N9-C10 -176°; C8-N9-C10-C11 172°,0.21
5,C6-C7-C8-N9 -56°; C7-C8-N9-C10 178°; C8-N9-C10-C11 164°,0.87

c1nc2c(o1)C[C@H](OCc1cnc3cnc4c(c3c1)NCC4)CC2:

conformer,shape,relative energy (kcal/mol)
1,C6-C7-O8-C9 65°; C7-O8-C9-C10 168°; O8-C9-C10-C11 172°,0.00
2,C6-C7-O8-C9 153°; C7-O8-C9-C10 -71°; O8-C9-C10-C11 -54°,0.01
3,C6-C7-O8-C9 74°; C7-O8-C9-C10 66°; O8-C9-C10-C11 48°,0.12
4,C6-C7-O8-C9 154°; C7-O8-C9-C10 -75°; O8-C9-C10-C11 152°,0.15
5,C6-C7-O8-C9 164°; C7-O8-C9-C10 -168°; O8-C9-C10-C11 -173°,0.16

c1nc2c(o1)C[C@H]1CCCC[C@H]1C2:

conformer,shape,relative energy (kcal/mol)
1,C6 on C7 equatorial; C13 on C12 axial,0.00
2,differs in other angles,5.48